Computed conformers (gas phase, atoms numbered as in the SMILES, hydrogens last, from a machine-learned potential, ±0.4 kJ/mol):

O=C(N[C@@H]1CC[C@@H]2CCC[C@H]3S[C@H]3[C@@H]2C1)c1ccccc1:

conformer  shape                                                                                                               relative energy (kJ/mol)
1          O1-C2-N3-C4 -2°; C2-N3-C4-C5 -156°; O1-C2-C16-C17 23°; N3 on C4 equatorial; C8 on C7 axial; C13 on C14 equatorial   0.0
2          O1-C2-N3-C4 -4°; C2-N3-C4-C5 -79°; O1-C2-C16-C17 -156°; N3 on C4 equatorial; C8 on C7 axial; C13 on C14 equatorial  1.2
3          O1-C2-N3-C4 4°; C2-N3-C4-C5 -78°; O1-C2-C16-C17 155°                                                                3.2
4          O1-C2-N3-C4 1°; C2-N3-C4-C5 64°; O1-C2-C16-C17 154°; N3 on C4 equatorial; C8 on C7 axial; C13 on C14 equatorial     3.3

C=C(C)[C@@H]1CC[C@@H](C2CCC2)C1=O:

conformer  shape                                relative energy (kJ/mol)
1          C1-C2-C4-C5 9°; C6-C7-C8-C9 -171°    0.0
2          C1-C2-C4-C5 -114°; C6-C7-C8-C9 180°  1.1
3          C1-C2-C4-C5 9°; C6-C7-C8-C9 -72°     1.2
4          C1-C2-C4-C5 118°; C6-C7-C8-C9 -170°  3.6
5          C1-C2-C4-C5 -115°; C6-C7-C8-C9 -54°  4.4

C=C(C)[C@@H]1CC[C@H](C2CCC2)C1=O:

conformer  shape                                relative energy (kJ/mol)
1          C1-C2-C4-C5 9°; C6-C7-C8-C9 -58°     0.0
2          C1-C2-C4-C5 -116°; C6-C7-C8-C9 177°  0.4
3          C1-C2-C4-C5 10°; C6-C7-C8-C9 171°    0.6
4          C1-C2-C4-C5 9°; C6-C7-C8-C9 -180°    1.5
5          C1-C2-C4-C5 9°; C6-C7-C8-C9 71°      1.7

CC(=O)O/C=C/CN:

conformer  shape                                                                      relative energy (kJ/mol)
1          C1-C2-O4-C5 -180°; C2-O4-C5-C6 179°; C5-C6-C7-N8 122°; C6-C7-N8-H16 -65°   0.0
2          C1-C2-O4-C5 -180°; C2-O4-C5-C6 180°; C5-C6-C7-N8 -116°; C6-C7-N8-H16 -63°  0.6
3          C1-C2-O4-C5 -180°; C2-O4-C5-C6 180°; C5-C6-C7-N8 0°; C6-C7-N8-H16 -59°     1.9
4          C1-C2-O4-C5 -177°; C2-O4-C5-C6 -169°; C5-C6-C7-N8 -7°; C6-C7-N8-H16 174°   2.9
5          C1-C2-O4-C5 -178°; C2-O4-C5-C6 -176°; C5-C6-C7-N8 117°; C6-C7-N8-H16 175°  6.7

C#CC(=S)CC(N)=O:

conformer  shape                                                  relative energy (kJ/mol)
1          C2-C3-C5-C6 -67°; C3-C5-C6-N7 162°; C5-C6-N7-H12 174°  0.0
2          C2-C3-C5-C6 -61°; C3-C5-C6-N7 124°; C5-C6-N7-H12 -12°  0.3

C=C(/C=C/OC(F)(F)F)N(C)C:

conformer  shape                                                                      relative energy (kJ/mol)
1          C1-C2-C3-C4 157°; C3-C4-O5-C6 -172°; C4-O5-C6-F7 180°; C1-C2-N10-C11 119°  0.0
2          C1-C2-C3-C4 44°; C3-C4-O5-C6 -172°; C4-O5-C6-F7 59°; C1-C2-N10-C11 0°      0.2
3          C1-C2-C3-C4 46°; C3-C4-O5-C6 0°; C4-O5-C6-F7 61°; C1-C2-N10-C11 -1°        5.0
4          C1-C2-C3-C4 156°; C3-C4-O5-C6 1°; C4-O5-C6-F7 180°; C1-C2-N10-C11 118°     5.7
5          C1-C2-C3-C4 -53°; C3-C4-O5-C6 177°; C4-O5-C6-F7 60°; C1-C2-N10-C11 -10°    8.8